# Conformers (calculated, gas phase, atoms numbered as in the SMILES, hydrogens last, ±0.1 kcal/mol)

## CO[C@H]1CC[C@]2(OC3CCCCCC3)CCCC[C@H]12

conformer,shape,relative energy (kcal/mol)
1,C1-O2-C3-C4 74°; C5-C6-O7-C8 -58°; C6-O7-C8-C9 -115°; C5 on C6 equatorial; O7 on C6 axial; C3 on C19 axial,0.00
2,C1-O2-C3-C4 70°; C5-C6-O7-C8 58°; C6-O7-C8-C9 -122°; C5 on C6 equatorial; O7 on C6 axial; C3 on C19 axial,0.32
3,C1-O2-C3-C4 176°; C5-C6-O7-C8 55°; C6-O7-C8-C9 -113°; C5 on C6 equatorial; O7 on C6 axial; C3 on C19 axial,0.75
4,C1-O2-C3-C4 77°; C5-C6-O7-C8 58°; C6-O7-C8-C9 -110°,2.02
5,C1-O2-C3-C4 -70°; C5-C6-O7-C8 -59°; C6-O7-C8-C9 -116°; C5 on C6 equatorial; O7 on C6 axial; C3 on C19 axial,2.29

## CO[C@H]1CC[C@]2(OC3CCCCCC3)CCCC[C@@H]12

conformer,shape,relative energy (kcal/mol)
1,C1-O2-C3-C4 151°; C5-C6-O7-C8 -61°; C6-O7-C8-C9 114°; C5 on C6 equatorial; O7 on C6 axial; C3 on C19 equatorial,0.00
2,C1-O2-C3-C4 73°; C5-C6-O7-C8 -67°; C6-O7-C8-C9 -122°,1.43
3,C1-O2-C3-C4 -51°; C5-C6-O7-C8 -64°; C6-O7-C8-C9 118°; C5 on C6 equatorial; O7 on C6 axial; C3 on C19 equatorial,2.05
4,C1-O2-C3-C4 73°; C5-C6-O7-C8 -38°; C6-O7-C8-C9 -75°,3.44
5,C1-O2-C3-C4 72°; C5-C6-O7-C8 -98°; C6-O7-C8-C9 -169°,3.68

## CO[C@H]1CC[C@@]2(OC3CCCCCC3)CCCC[C@@H]12

conformer,shape,relative energy (kcal/mol)
1,C1-O2-C3-C4 169°; C5-C6-O7-C8 62°; C6-O7-C8-C9 -115°; C5 on C6 axial; O7 on C6 equatorial; C3 on C19 equatorial,0.00
2,C1-O2-C3-C4 73°; C5-C6-O7-C8 41°; C6-O7-C8-C9 -167°; C5 on C6 axial; O7 on C6 equatorial; C3 on C19 equatorial,2.47
3,C1-O2-C3-C4 169°; C5-C6-O7-C8 63°; C6-O7-C8-C9 123°; C5 on C6 axial; O7 on C6 equatorial; C3 on C19 equatorial,2.95
4,C1-O2-C3-C4 72°; C5-C6-O7-C8 161°; C6-O7-C8-C9 -165°; C5 on C6 axial; O7 on C6 equatorial; C3 on C19 equatorial,3.08
5,C1-O2-C3-C4 169°; C5-C6-O7-C8 65°; C6-O7-C8-C9 -119°; C5 on C6 axial; O7 on C6 equatorial; C3 on C19 equatorial,3.42

## O=C(O)c1nc(/C=N\O)n[nH]1

conformer,shape,relative energy (kcal/mol)
1,O1-C2-O3-H12 0°; O1-C2-C4-N5 -180°; N5-C6-C7-N8 1°; C7-N8-O9-H14 0°; hydrogen bond O9-H···N5 1.84 Å,0.00
2,O1-C2-O3-H12 180°; O1-C2-C4-N5 180°; N5-C6-C7-N8 -180°; C7-N8-O9-H14 0°; hydrogen bond O3-H···N5 2.23 Å; hydrogen bond O9-H···N10 1.85 Å,0.14
3,O1-C2-O3-H12 180°; O1-C2-C4-N5 -180°; N5-C6-C7-N8 -180°; C7-N8-O9-H14 180°; hydrogen bond O3-H···N5 2.22 Å,0.48
4,O1-C2-O3-H12 180°; O1-C2-C4-N5 -180°; N5-C6-C7-N8 0°; C7-N8-O9-H14 0°; hydrogen bond O3-H···N5 2.29 Å; hydrogen bond O9-H···N5 1.87 Å,0.53
5,O1-C2-O3-H12 0°; O1-C2-C4-N5 0°; N5-C6-C7-N8 1°; C7-N8-O9-H14 0°; hydrogen bond O9-H···N5 1.84 Å,1.55

15
O=C(O)c1nc(/C=N\O)n[nH]1 conformer 1, 0.00 kcal/mol
O -3.258 -0.019 0.756
C -2.376 -0.122 -0.058
O -2.548 -0.357 -1.356
C -0.955 0.006 0.317
N 0.129 -0.070 -0.431
C 1.137 0.128 0.466
C 2.551 0.137 0.127
N 3.088 -0.021 -1.030
O 2.267 -0.226 -2.104
N 0.719 0.320 1.718
N -0.610 0.237 1.592
H -3.500 -0.424 -1.505
H 3.247 0.296 0.937
H 1.335 -0.227 -1.811
H -1.226 0.342 2.381

15
O=C(O)c1nc(/C=N\O)n[nH]1 conformer 2, 0.14 kcal/mol
O -0.852 3.357 -0.843
C -1.111 2.481 -0.066
O -2.006 2.591 0.912
C -0.442 1.159 -0.121
N -0.663 0.144 0.689
C 0.191 -0.809 0.220
C 0.292 -2.129 0.823
N 1.051 -3.108 0.479
O 1.889 -2.934 -0.585
N 0.910 -0.412 -0.830
N 0.489 0.846 -1.028
H -2.034 1.753 1.399
H -0.350 -2.323 1.670
H 1.782 -2.038 -0.951
H 0.854 1.423 -1.768

15
O=C(O)c1nc(/C=N\O)n[nH]1 conformer 3, 0.48 kcal/mol
O -2.276 2.180 1.926
C -1.964 1.035 1.755
O -2.519 0.009 2.398
C -0.910 0.636 0.795
N -0.514 -0.595 0.551
C 0.459 -0.420 -0.394
C 1.149 -1.589 -0.926
N 2.081 -1.669 -1.799
O 2.466 -0.434 -2.288
N 0.666 0.854 -0.728
N -0.219 1.501 0.045
H -2.097 -0.806 2.085
H 0.827 -2.539 -0.524
H 3.156 -0.668 -2.914
H -0.305 2.503 0.019

15
O=C(O)c1nc(/C=N\O)n[nH]1 conformer 4, 0.53 kcal/mol
O -1.867 1.759 2.347
C -0.811 1.441 1.877
O 0.363 1.866 2.341
C -0.722 0.528 0.713
N 0.375 0.105 0.112
C -0.109 -0.699 -0.882
C 0.703 -1.426 -1.847
N 1.984 -1.453 -1.951
O 2.719 -0.716 -1.061
N -1.437 -0.777 -0.907
N -1.797 0.010 0.115
H 1.072 1.480 1.808
H 0.171 -2.022 -2.573
H 2.118 -0.255 -0.450
H -2.762 0.158 0.358

## O=C(Oc1nnc(B(O)O)c2nncnc12)c1ccc(C(F)F)[nH]1

conformer,shape,relative energy (kcal/mol)
1,O1-C2-O3-C4 6°; C2-O3-C4-N5 -116°; N6-C7-B8-O9 0°; C7-B8-O9-H25 0°; C7-B8-O10-H26 0°; hydrogen bond O9-H···N6 2.25 Å; hydrogen bond O10-H···N12 2.07 Å,0.00
2,O1-C2-O3-C4 -8°; C2-O3-C4-N5 116°; N6-C7-B8-O9 179°; C7-B8-O9-H25 0°; C7-B8-O10-H26 0°; hydrogen bond O9-H···N12 2.07 Å; hydrogen bond O10-H···N6 2.25 Å,0.28
3,O1-C2-O3-C4 -7°; C2-O3-C4-N5 117°; N6-C7-B8-O9 1°; C7-B8-O9-H25 180°; C7-B8-O10-H26 0°; hydrogen bond O10-H···N12 1.97 Å,2.29
4,O1-C2-O3-C4 7°; C2-O3-C4-N5 -117°; N6-C7-B8-O9 0°; C7-B8-O9-H25 -180°; C7-B8-O10-H26 0°; hydrogen bond O10-H···N12 1.97 Å,2.30
5,O1-C2-O3-C4 -4°; C2-O3-C4-N5 115°; N6-C7-B8-O9 -88°; C7-B8-O9-H25 180°; C7-B8-O10-H26 -180°,9.64

## O=C(O)CN(CCO)C(=O)O

conformer,shape,relative energy (kcal/mol)
1,O1-C2-O3-H12 1°; O1-C2-C4-N5 -15°; C2-C4-N5-C6 100°; C4-N5-C6-C7 -65°; N5-C6-C7-O8 -62°; hydrogen bond O8-H···O1 1.98 Å,0.00
2,O1-C2-O3-H12 1°; O1-C2-C4-N5 11°; C2-C4-N5-C6 -100°; C4-N5-C6-C7 65°; N5-C6-C7-O8 62°; hydrogen bond O8-H···O1 2.00 Å,1.04
3,O1-C2-O3-H12 0°; O1-C2-C4-N5 0°; C2-C4-N5-C6 -78°; C4-N5-C6-C7 -113°; N5-C6-C7-O8 59°,2.79
4,O1-C2-O3-H12 -1°; O1-C2-C4-N5 164°; C2-C4-N5-C6 110°; C4-N5-C6-C7 -67°; N5-C6-C7-O8 -63°,3.51
5,O1-C2-O3-H12 0°; O1-C2-C4-N5 -9°; C2-C4-N5-C6 96°; C4-N5-C6-C7 -84°; N5-C6-C7-O8 179°,3.69